## Computed enthalpies of homolysis (gas phase, 298.15 K, ±2 kJ/mol)

### CN(C)CCOC=O

bond: radicals formed | enthalpy of homolysis (kJ/mol)
- C-H: CN(C)C[CH]OC=O + hydrogen atom, [H] | 413
- C-H: CN(C)CCO[C]=O + hydrogen atom, [H] | 413
- C-O: CN(C)CC[O] + formyl radical, [CH]=O | 410
- C-H: [CH2]N(C)CCOC=O + hydrogen atom, [H] | 392
- C-O: [CH2]CN(C)C + [O]C=O | 383
- C-H: CN(C)[CH]COC=O + hydrogen atom, [H] | 381
- C-C: [CH2]N(C)C + [CH2]OC=O | 340
- C-N: C[N]C + [CH2]COC=O | 335
- C-N: methyl radical, [CH3] + C[N]CCOC=O | 328

### Cn1nnc(C(F)F)n1

- C-C: Cn1n[c]nn1 + F[CH]F | 467
- C-F: Cn1nnc([CH]F)n1 + fluorine atom, [F] | 459
- C-N: methyl radical, [CH3] + FC(F)C1=N[N]N=N1 | 438
- C-H: Cn1nnc([C](F)F)n1 + hydrogen atom, [H] | 410
- C-H: [CH2]n1nnc(C(F)F)n1 + hydrogen atom, [H] | 405

### C=C(C)C1CC=CCC1

- C-H: [CH]=C(C)C1CC=CCC1 + hydrogen atom, [H] | 467
- C-H: C=C(C)C1CC=[C]CC1 + hydrogen atom, [H] | 458
- C-H: C=C(C)C1C[C]=CCC1 + hydrogen atom, [H] | 457
- C-H: C=C(C)C1[CH]CC=CC1 + hydrogen atom, [H] | 414
- C-C: C=[C]C1CC=CCC1 + methyl radical, [CH3] | 412
- C-C: C=[C]C + [CH]1CC=CCC1 | 405
- C-H: [CH2]C(=C)C1CC=CCC1 + hydrogen atom, [H] | 369
- C-H: C=C(C)[C]1CC=CCC1 + hydrogen atom, [H] | 359
- C-H: C=C(C)C1C[CH]C=CC1 + hydrogen atom, [H] | 352
- C-H: C=C(C)C1[CH]C=CCC1 + hydrogen atom, [H] | 352

### CSN1CCC(O)C1

- O-H: CSN1CCC([O])C1 + hydrogen atom, [H] | 438
- C-H: CSN1C[CH]C(O)C1 + hydrogen atom, [H] | 409
- C-H: CSN1CC[C](O)C1 + hydrogen atom, [H] | 400
- C-O: CSN1C[CH]CC1 + hydroxyl radical, [OH] | 393
- C-H: [CH2]SN1CCC(O)C1 + hydrogen atom, [H] | 391
- C-H: CSN1[CH]CC(O)C1 + hydrogen atom, [H] | 383
- C-H: CSN1[CH]C(O)CC1 + hydrogen atom, [H] | 374
- N-S: C[S] + OC1CC[N]C1 | 247
- C-S: methyl radical, [CH3] + OC1CCN([S])C1 | 236